Calculated bond lengths and angles (isolated molecules, atoms numbered as in the SMILES, hydrogens last)

C=CO[C@H](S)/C=C\OC(C)=O

{"bond": "C1=C2", "length_angstrom": 1.334}
{"bond": "C2-O3", "length_angstrom": 1.357}
{"bond": "O3-C4", "length_angstrom": 1.413}
{"bond": "C4-S5", "length_angstrom": 1.829}
{"bond": "C4-C6", "length_angstrom": 1.490}
{"bond": "C6=C7", "length_angstrom": 1.328}
{"bond": "C7-O8", "length_angstrom": 1.377}
{"bond": "O8-C9", "length_angstrom": 1.368}
{"bond": "C9-C10", "length_angstrom": 1.495}
{"bond": "C9=O11", "length_angstrom": 1.198}

{"angle": "C1-C2-O3", "value_degrees": 128.5}
{"angle": "C2-O3-C4", "value_degrees": 117.2}
{"angle": "O3-C4-S5", "value_degrees": 112.6}
{"angle": "O3-C4-C6", "value_degrees": 107.0}
{"angle": "S5-C4-C6", "value_degrees": 107.1}
{"angle": "C4-C6-C7", "value_degrees": 124.0}
{"angle": "C6-C7-O8", "value_degrees": 119.8}
{"angle": "C7-O8-C9", "value_degrees": 116.9}
{"angle": "O8-C9-C10", "value_degrees": 110.0}
{"angle": "O8-C9-O11", "value_degrees": 123.5}
{"angle": "C10-C9-O11", "value_degrees": 126.5}

C=CO[C@H](S)/C=C/P(C)C

{"bond": "C1=C2", "length_angstrom": 1.332}
{"bond": "C2-O3", "length_angstrom": 1.360}
{"bond": "O3-C4", "length_angstrom": 1.404}
{"bond": "C4-S5", "length_angstrom": 1.829}
{"bond": "C4-C6", "length_angstrom": 1.494}
{"bond": "C6=C7", "length_angstrom": 1.335}
{"bond": "C7-P8", "length_angstrom": 1.814}
{"bond": "P8-C9", "length_angstrom": 1.839}
{"bond": "P8-C10", "length_angstrom": 1.840}

{"angle": "C1-C2-O3", "value_degrees": 128.4}
{"angle": "C2-O3-C4", "value_degrees": 117.3}
{"angle": "O3-C4-S5", "value_degrees": 113.2}
{"angle": "O3-C4-C6", "value_degrees": 109.5}
{"angle": "S5-C4-C6", "value_degrees": 109.7}
{"angle": "C4-C6-C7", "value_degrees": 124.9}
{"angle": "C6-C7-P8", "value_degrees": 121.2}
{"angle": "C7-P8-C9", "value_degrees": 98.9}
{"angle": "C7-P8-C10", "value_degrees": 98.7}
{"angle": "C9-P8-C10", "value_degrees": 98.4}

C=CO[C@H](S)/C=C/[SiH3]

{"bond": "C1=C2", "length_angstrom": 1.332}
{"bond": "C2-O3", "length_angstrom": 1.360}
{"bond": "O3-C4", "length_angstrom": 1.403}
{"bond": "C4-S5", "length_angstrom": 1.828}
{"bond": "C4-C6", "length_angstrom": 1.496}
{"bond": "C6=C7", "length_angstrom": 1.337}
{"bond": "C7-Si8", "length_angstrom": 1.853}

{"angle": "C1-C2-O3", "value_degrees": 128.4}
{"angle": "C2-O3-C4", "value_degrees": 117.3}
{"angle": "O3-C4-S5", "value_degrees": 113.3}
{"angle": "O3-C4-C6", "value_degrees": 109.4}
{"angle": "S5-C4-C6", "value_degrees": 109.7}
{"angle": "C4-C6-C7", "value_degrees": 125.0}
{"angle": "C6-C7-Si8", "value_degrees": 121.9}

C=CO[C@H](S)/C=C\[SiH3]

{"bond": "C1=C2", "length_angstrom": 1.328}
{"bond": "C2-O3", "length_angstrom": 1.367}
{"bond": "O3-C4", "length_angstrom": 1.404}
{"bond": "C4-S5", "length_angstrom": 1.828}
{"bond": "C4-C6", "length_angstrom": 1.492}
{"bond": "C6=C7", "length_angstrom": 1.338}
{"bond": "C7-Si8", "length_angstrom": 1.870}

{"angle": "C1-C2-O3", "value_degrees": 121.1}
{"angle": "C2-O3-C4", "value_degrees": 116.3}
{"angle": "O3-C4-S5", "value_degrees": 113.7}
{"angle": "O3-C4-C6", "value_degrees": 108.4}
{"angle": "S5-C4-C6", "value_degrees": 110.4}
{"angle": "C4-C6-C7", "value_degrees": 125.6}
{"angle": "C6-C7-Si8", "value_degrees": 129.7}

C=CO[C@H](S)/C=C/c1ccc(F)cc1

{"bond": "C1=C2", "length_angstrom": 1.332}
{"bond": "C2-O3", "length_angstrom": 1.360}
{"bond": "O3-C4", "length_angstrom": 1.404}
{"bond": "C4-S5", "length_angstrom": 1.831}
{"bond": "C4-C6", "length_angstrom": 1.492}
{"bond": "C6=C7", "length_angstrom": 1.336}
{"bond": "C7-C8", "length_angstrom": 1.467}
{"bond": "C8:C9", "length_angstrom": 1.397}
{"bond": "C9:C10", "length_angstrom": 1.390}
{"bond": "C10:C11", "length_angstrom": 1.381}
{"bond": "C11-F12", "length_angstrom": 1.343}
{"bond": "C11:C13", "length_angstrom": 1.385}
{"bond": "C13:C14", "length_angstrom": 1.387}
{"bond": "C14:C8", "length_angstrom": 1.400}

{"angle": "C1-C2-O3", "value_degrees": 128.4}
{"angle": "C2-O3-C4", "value_degrees": 117.4}
{"angle": "O3-C4-S5", "value_degrees": 113.1}
{"angle": "O3-C4-C6", "value_degrees": 109.5}
{"angle": "S5-C4-C6", "value_degrees": 109.7}
{"angle": "C4-C6-C7", "value_degrees": 124.2}
{"angle": "C6-C7-C8", "value_degrees": 125.5}
{"angle": "C7-C8-C9", "value_degrees": 118.8}
{"angle": "C7-C8-C14", "value_degrees": 122.9}
{"angle": "C9-C8-C14", "value_degrees": 118.2}
{"angle": "C8-C9-C10", "value_degrees": 121.5}
{"angle": "C9-C10-C11", "value_degrees": 118.3}
{"angle": "C10-C11-F12", "value_degrees": 119.0}
{"angle": "C10-C11-C13", "value_degrees": 122.2}